**Proton affinities of O=C1CCCCC1CO (calculated, gas phase, 298.15 K, ±0.5 kcal/mol)**

{"ion_formed": "OCC1CCCCC1=[OH+]", "atom": "O", "proton_affinity_kcal_per_mol": 209.4}